## Electron affinities of radicals, computed (isolated molecules, 298.15 K, from a machine-learned potential, ±1.9 kJ/mol)

| radical | anion | electron affinity (kJ/mol) |
| --- | --- | --- |
| [O]Nc1ncc[nH]1 | [O-]Nc1ncc[nH]1 | 118 |
| O[N]c1ncc[nH]1 | O[N-]c1ncc[nH]1 | 131 |
| [CH2]C(=O)NCC(C)(C)C | [CH2-]C(=O)NCC(C)(C)C | 150 |
| CN(C)CC[CH]C(=O)O | CN(C)CC[CH-]C(=O)O | 168 |
| C=C[C]1CCCC1=O | C=C[C-]1CCCC1=O | 173 |
| C=CC1CC[CH]C1=O | C=CC1CC[CH-]C1=O | 175 |
| CC[CH]C(=O)C(C)=O | CC[CH-]C(=O)C(C)=O | 210 |
| [CH2]C(=O)C(=O)CCC | [CH2-]C(=O)C(=O)CCC | 222 |
| ONC1=NC=C[N]1 | ONc1ncc[n-]1 | 227 |
| [CH2]S(=O)C(=N)CCl | [CH2-]S(=O)C(=N)CCl | 232 |
| [CH2]C(=O)Nc1ncns1 | [CH2-]C(=O)Nc1ncns1 | 247 |
| CC(=O)[N]CC(C)(C)C | CC(=O)[N-]CC(C)(C)C | 259 |
| O=NOCC(O)C[S] | O=NOCC(O)C[S-] | 268 |
| CN(C)CCCC([O])=O | CN(C)CCCC(=O)[O-] | 322 |
| [C]#CC(C)Br | [C-]#CC(C)Br | 333 |
| CC(=O)[N]c1ncns1 | CC(=O)[N-]c1ncns1 | 349 |